Computed geometry (isolated molecules, Å, at the energy minimum)

**c1cc2c(cn1)[C@@H]1CCCC[C@H]1NC2, C12H16N2**

Rotational constants (GHz): 1.420, 0.520, 0.394

30
c1cc2c(cn1)[C@@H]1CCCC[C@H]1NC2
H -2.342 0.044 -3.382
H -0.430 1.561 -0.167
H -2.634 1.446 -1.378
H 2.514 -1.436 -0.163
H -1.946 -1.049 0.245
C -1.860 -0.248 -2.448
C 0.274 -0.177 -1.143
C -0.396 0.179 -2.457
H -2.442 0.508 0.881
C -2.599 0.359 -1.259
H 3.365 -0.630 2.498
C -0.271 0.387 2.568
C 1.662 -0.138 1.276
C -0.448 0.482 0.029
C 1.636 -0.162 3.674
H 0.135 -0.300 -3.283
H -1.310 0.682 2.643
C -1.908 0.029 0.061
H 3.383 0.088 0.040
H 2.133 -0.310 4.624
H 0.205 -1.272 -1.004
N 0.351 0.201 3.732
C 0.317 0.232 1.310
C 2.387 -0.351 -0.025
H 2.108 0.024 -2.002
H -1.918 -1.339 -2.389
C 2.322 -0.341 2.485
N 1.662 0.263 -1.126
H -0.319 1.259 -2.603
H -3.632 0.009 -1.238

**c1cc2c(cn1)[C@@H]1CCNC[C@H]1CC2, C12H16N2**

Rotational constants (GHz): 1.415, 0.515, 0.390

30
c1cc2c(cn1)[C@@H]1CCNC[C@H]1CC2
C -1.161 -0.408 -0.217
H -1.001 -1.398 0.226
H -2.750 1.027 -0.291
C -0.333 0.639 1.895
C -1.769 1.031 2.209
C 3.860 -0.358 -0.756
H -0.112 -0.330 2.348
N -2.686 0.067 1.615
C 1.506 -0.590 -1.188
H -3.299 -0.656 -0.238
C -0.961 -0.503 -1.721
C 0.383 -1.150 -2.024
H 2.255 1.244 1.545
H 0.317 -2.224 -1.827
H 0.337 1.376 2.339
H -1.929 1.045 3.286
H -1.764 -1.082 -2.180
C 2.829 -0.859 -1.534
H 4.892 -0.558 -1.015
H 0.639 -1.046 -3.080
C -0.132 0.552 0.382
H -1.001 0.502 -2.153
H -0.353 1.546 -0.031
C -2.562 0.040 0.164
H -3.636 0.288 1.878
C 1.273 0.183 -0.047
H 3.052 -1.455 -2.409
C 2.391 0.637 0.659
H -1.943 2.051 1.831
N 3.659 0.387 0.334

**c1cc2c(cn1)[C@@H]1CCSC[C@@H]1CO2, C11H13NOS**

Rotational constants (GHz): 1.493, 0.413, 0.351

27
c1cc2c(cn1)[C@@H]1CCSC[C@@H]1CO2
H 1.460 0.725 -0.822
C -0.713 2.327 -0.610
C 2.021 -1.815 0.301
H 1.581 -0.066 1.420
H 2.942 -1.368 -0.081
H -0.902 -1.124 -1.354
C 0.028 -0.631 -1.645
C 1.052 -0.714 0.713
H -0.227 0.079 -2.435
C -0.166 -1.253 1.441
H -2.603 1.670 2.597
C -0.427 1.138 0.061
C -1.128 0.897 1.242
H -0.800 -1.837 0.773
C -2.254 2.976 0.919
N -1.599 3.240 -0.220
H -0.173 2.550 -1.525
H 0.575 -2.191 -3.042
H 0.123 -1.883 2.280
H -2.975 3.718 1.235
C 0.998 -1.669 -2.185
H 1.932 -1.202 -2.505
H 2.286 -2.434 1.158
S 1.372 -2.938 -0.956
O -0.943 -0.197 2.015
C 0.594 0.162 -0.458
C -2.055 1.840 1.681